A relaxed molecule, calculated positions (Å). Atoms in the order of the SMILES, hydrogens last

# CC(=O)OC[C@H](O)[C@@H](O)C=O

Positions:
C1 1.464 -1.456 -2.182
C2 0.227 -1.383 -1.344
O3 -0.891 -1.646 -1.720
O4 0.515 -0.976 -0.095
C5 -0.578 -0.950 0.839
C6 -1.315 0.371 0.818
O7 -1.820 0.715 -0.454
C8 -0.448 1.546 1.272
O9 -0.061 1.370 2.604
C10 0.763 1.765 0.396
O11 1.867 1.871 0.880
H12 1.205 -1.794 -3.179
H13 1.928 -0.472 -2.226
H14 2.177 -2.135 -1.722
H15 -0.127 -1.093 1.817
H16 -1.257 -1.771 0.617
H17 -2.124 0.279 1.551
H18 -1.933 -0.091 -0.970
H19 -1.069 2.444 1.153
H20 0.891 1.541 2.626
H21 0.586 1.864 -0.683